Calculated geometry (isolated molecules, Å, at the energy minimum):

**N[C@H](C(F)F)[C@@H]1CCCc2nc[nH]c21, C9H13F2N3**

27
N[C@H](C(F)F)[C@@H]1CCCc2nc[nH]c21 C9H13F2N3
N 1.589 -2.139 -0.512
C 0.531 -1.360 -1.162
C 1.224 -0.315 -2.015
F 2.131 -0.938 -2.825
F 0.337 0.299 -2.835
C -0.372 -0.770 -0.071
C -1.658 -0.114 -0.592
C -2.406 0.617 0.525
C -1.610 1.817 1.048
C -0.205 1.386 1.294
N 0.729 2.054 2.056
C 1.802 1.296 2.015
N 1.612 0.174 1.271
C 0.321 0.228 0.796
H 1.171 -2.880 0.035
H 2.175 -2.579 -1.210
H -0.085 -1.955 -1.847
H 1.752 0.444 -1.441
H -0.672 -1.631 0.543
H -2.295 -0.880 -1.038
H -1.415 0.600 -1.379
H -3.379 0.945 0.158
H -2.591 -0.078 1.349
H -2.050 2.202 1.968
H -1.636 2.631 0.319
H 2.738 1.510 2.501
H 2.261 -0.563 1.050

Rotational constants (GHz): 1.017, 0.558, 0.454

**CC(=O)[C@H](O)Br, C3H5BrO2**

11
CC(=O)[C@H](O)Br C3H5BrO2
C 0.630 0.637 -1.248
C 0.532 -0.062 0.071
O 1.482 -0.519 0.666
C -0.833 -0.182 0.736
O -0.730 -0.501 2.047
Br -1.731 -1.618 -0.333
H 1.482 0.256 -1.802
H 0.790 1.699 -1.050
H -0.283 0.528 -1.827
H -1.480 0.676 0.589
H 0.142 -0.914 2.152

Rotational constants (GHz): 3.495, 1.614, 1.266

**N[C@](O)(C=O)Cc1ccco1, C7H9NO3**

20
N[C@](O)(C=O)Cc1ccco1 C7H9NO3
N -2.094 1.799 0.762
C -1.154 0.708 0.679
O -1.707 -0.532 1.035
C -0.016 1.037 1.640
O 0.302 0.285 2.527
C -0.619 0.647 -0.760
C 0.496 -0.314 -0.929
C 0.565 -1.624 -1.270
C 1.946 -1.994 -1.181
C 2.608 -0.881 -0.788
O 1.743 0.158 -0.628
H -2.609 1.735 1.632
H -2.769 1.732 0.011
H -1.166 -0.876 1.759
H 0.479 2.005 1.482
H -0.303 1.644 -1.067
H -1.456 0.342 -1.389
H -0.269 -2.248 -1.539
H 2.382 -2.956 -1.382
H 3.642 -0.666 -0.592

Rotational constants (GHz): 2.115, 0.795, 0.726

**NC[C@H]1CS[C@](Cl)(C(=O)NCCO)C[C@](O)([N+](=O)[O-])C1, C10H18ClN3O5S**

38
NC[C@H]1CS[C@](Cl)(C(=O)NCCO)C[C@](O)([N+](=O)[O-])C1 C10H18ClN3O5S
N 2.307 2.458 2.135
C 1.993 1.371 3.075
C 0.865 0.467 2.580
C -0.461 1.234 2.502
S -1.806 0.295 1.753
C -1.486 0.503 -0.023
Cl -2.660 1.735 -0.673
C -1.689 -0.875 -0.699
O -1.100 -1.838 -0.233
N -2.455 -0.934 -1.793
C -2.590 -2.171 -2.542
C -1.344 -2.511 -3.345
O -1.027 -1.472 -4.252
C -0.109 1.073 -0.381
C 1.167 0.309 -0.024
O 2.253 1.144 -0.276
N 1.394 -0.799 -1.090
O 2.046 -1.769 -0.771
O 0.959 -0.589 -2.215
C 1.207 -0.370 1.337
H 1.616 3.195 2.194
H 3.192 2.883 2.381
H 1.732 1.753 4.067
H 2.893 0.768 3.185
H 0.732 -0.280 3.368
H -0.817 1.450 3.510
H -0.372 2.194 1.996
H -2.852 -0.087 -2.155
H -3.437 -2.048 -3.213
H -2.804 -2.980 -1.843
H -1.543 -3.417 -3.918
H -0.513 -2.707 -2.670
H -0.285 -0.991 -3.881
H -0.088 1.246 -1.454
H -0.011 2.051 0.082
H 2.376 1.696 0.531
H 0.511 -1.205 1.296
H 2.207 -0.784 1.456

Rotational constants (GHz): 0.442, 0.242, 0.193

**NC[C@H]1CS[C@](Cl)(C(=O)NCCO)C[C@@](O)([N+](=O)[O-])C1, C10H18ClN3O5S**

38
NC[C@H]1CS[C@](Cl)(C(=O)NCCO)C[C@@](O)([N+](=O)[O-])C1 C10H18ClN3O5S
N -0.863 -4.694 0.053
C -0.213 -3.955 1.132
C 0.093 -2.522 0.693
C -1.214 -1.794 0.394
S -1.058 -0.409 -0.750
C -0.587 0.955 0.323
Cl -2.074 1.809 0.965
C 0.162 1.939 -0.592
O 1.382 2.046 -0.522
N -0.582 2.594 -1.487
C 0.004 3.507 -2.446
C -0.908 3.606 -3.650
O -2.231 3.959 -3.270
C 0.234 0.622 1.572
C 1.362 -0.424 1.450
O 2.083 -0.406 0.299
N 2.304 -0.019 2.641
O 1.836 -0.136 3.766
O 3.408 0.407 2.375
C 0.944 -1.854 1.764
H -0.199 -4.889 -0.684
H -1.201 -5.586 0.385
H 0.716 -4.419 1.480
H -0.896 -3.930 1.984
H 0.673 -2.564 -0.233
H -1.883 -2.482 -0.124
H -1.723 -1.462 1.302
H -1.587 2.572 -1.413
H 0.146 4.492 -1.993
H 0.985 3.130 -2.729
H -0.990 2.634 -4.133
H -0.496 4.315 -4.369
H -2.243 4.887 -3.028
H -0.444 0.286 2.351
H 0.660 1.567 1.911
H 2.119 0.511 -0.030
H 0.421 -1.859 2.721
H 1.861 -2.433 1.891

Rotational constants (GHz): 0.392, 0.189, 0.155

**NC[C@H]1CS[C@@](Cl)(C(=O)NCCO)C[C@](O)([N+](=O)[O-])C1, C10H18ClN3O5S**

38
NC[C@H]1CS[C@@](Cl)(C(=O)NCCO)C[C@](O)([N+](=O)[O-])C1 C10H18ClN3O5S
N -0.525 3.305 1.870
C -0.491 1.862 2.071
C 0.544 1.208 1.149
C 0.630 -0.266 1.511
S 1.957 -1.218 0.734
C 1.407 -1.278 -0.997
Cl 2.402 -2.601 -1.717
C -0.057 -1.738 -1.135
O -0.816 -1.179 -1.915
N -0.415 -2.774 -0.362
C -1.766 -3.296 -0.393
C -2.709 -2.527 0.519
O -2.677 -1.134 0.276
C 1.708 -0.043 -1.841
C 1.186 1.331 -1.406
O 0.742 1.947 -2.567
N 2.382 2.196 -0.898
O 2.204 3.404 -0.958
O 3.361 1.652 -0.426
C 0.136 1.456 -0.302
H 0.318 3.735 2.228
H -1.302 3.718 2.365
H -1.478 1.459 1.830
H -0.266 1.570 3.103
H 1.513 1.675 1.352
H -0.330 -0.754 1.323
H 0.852 -0.375 2.575
H 0.262 -3.123 0.297
H -1.743 -4.346 -0.103
H -2.117 -3.236 -1.423
H -2.423 -2.668 1.562
H -3.719 -2.927 0.389
H -2.491 -0.998 -0.661
H 1.279 -0.218 -2.825
H 2.788 0.017 -1.938
H 0.572 2.871 -2.351
H -0.222 2.486 -0.354
H -0.694 0.807 -0.580

Rotational constants (GHz): 0.368, 0.261, 0.200